Calculated reaction enthalpies from bond strengths (isolated molecules, 298.15 K, bond dissociation enthalpies in kcal/mol, machine-learned potential, ±0.5 kcal/mol):

COCC(=O)N(C)CC(C)=O + hydrogen, [H][H] -> COCC=O + CNCC(C)=O
Broken: C-N in COCC(=O)N(C)CC(C)=O 92.2, H-H in hydrogen, [H][H] 104.1
Formed: C-H in COCC=O 88.8, N-H in CNCC(C)=O 95.1
ΔH = 196.3 - 183.9 = 12.4 kcal/mol